Effects of one substituent (calculated, isolated molecules, 298.15 K, from a machine-learned potential, ±2 kJ/mol):

**Bond dissociation enthalpy**

substituent: molecule, product, bond dissociation enthalpy (kJ/mol)
amino: CC(=O)OCC(=O)OCN, [CH2]OC(C)=O + NCO[C]=O, 375.1
chloro: CC(=O)OCC(=O)OCCl, [CH2]OC(C)=O + O=[C]OCCl, 376.2
isopropyl: CC(=O)OCC(=O)OCC(C)C, [CH2]OC(C)=O + CC(C)CO[C]=O, 379.2
cyclopropyl: CC(=O)OCC(=O)OCC1CC1, [CH2]OC(C)=O + O=[C]OCC1CC1, 379.2
methylsulfonyl: CC(=O)OCC(=O)OCS(C)(=O)=O, [CH2]OC(C)=O + CS(=O)(=O)CO[C]=O, 394.6

aminomethyl: NCN(B(O)O)C(=O)O, NCN(B(O)O)C([O])=O + [H], 459.1
propynyl: CC#CN(B(O)O)C(=O)O, CC#CN(B(O)O)C([O])=O + [H], 463.9
fluoromethyl: O=C(O)N(CF)B(O)O, [O]C(=O)N(CF)B(O)O + [H], 467.9
H: O=C(O)NB(O)O, [O]C(=O)NB(O)O + [H], 471.3
hydroxy: O=C(O)N(O)B(O)O, [O]C(=O)N(O)B(O)O + [H], 471.3

**Proton affinity**

substituent: molecule, product, proton affinity (kJ/mol)
formyl: O=Cc1cnc(C2CC2)cn1, O=Cc1c[nH+]c(C2CC2)cn1, 883.8
methoxycarbonyl: COC(=O)c1cnc(C2CC2)cn1, COC(=O)c1c[nH+]c(C2CC2)cn1, 897.9
carbamoyl: NC(=O)c1cnc(C2CC2)cn1, NC(=O)c1c[nH+]c(C2CC2)cn1, 898.2
H: c1cnc(C2CC2)cn1, c1c[nH+]c(C2CC2)cn1, 901.1
tert-butyl: CC(C)(C)c1cnc(C2CC2)cn1, CC(C)(C)c1c[nH+]c(C2CC2)cn1, 928.8